**Enthalpies of homolysis, calculated (isolated molecules, 298.15 K, ±0.6 kcal/mol)**

**CCc1cccc(C=CCCN)c1**

{"bond": "C-C", "radicals_formed": "CCc1c[c]ccc1 + [CH]=CCCN", "enthalpy_of_homolysis_kcal_per_mol": 116.6}
{"bond": "C-H", "radicals_formed": "CCc1[c]ccc(C=CCCN)c1 + hydrogen atom, [H]", "enthalpy_of_homolysis_kcal_per_mol": 112.8}
{"bond": "C-H", "radicals_formed": "CCc1c[c]cc(C=CCCN)c1 + hydrogen atom, [H]", "enthalpy_of_homolysis_kcal_per_mol": 112.5}
{"bond": "C-H", "radicals_formed": "CCc1cc[c]c(C=CCCN)c1 + hydrogen atom, [H]", "enthalpy_of_homolysis_kcal_per_mol": 112.3}
{"bond": "C-H", "radicals_formed": "CCc1[c]c(C=CCCN)ccc1 + hydrogen atom, [H]", "enthalpy_of_homolysis_kcal_per_mol": 111.8}
{"bond": "C-H", "radicals_formed": "CCc1cccc(C=[C]CCN)c1 + hydrogen atom, [H]", "enthalpy_of_homolysis_kcal_per_mol": 107.8}
{"bond": "C-H", "radicals_formed": "CCc1cccc([C]=CCCN)c1 + hydrogen atom, [H]", "enthalpy_of_homolysis_kcal_per_mol": 104.2}
{"bond": "C-C", "radicals_formed": "ethyl radical, [CH2]C + NCCC=Cc1c[c]ccc1", "enthalpy_of_homolysis_kcal_per_mol": 102.1}
{"bond": "C-C", "radicals_formed": "[CH]=Cc1cccc(CC)c1 + [CH2]CN", "enthalpy_of_homolysis_kcal_per_mol": 101.8}
{"bond": "C-H", "radicals_formed": "[CH2]Cc1cccc(C=CCCN)c1 + hydrogen atom, [H]", "enthalpy_of_homolysis_kcal_per_mol": 101.6}
{"bond": "N-H", "radicals_formed": "CCc1cccc(C=CCC[NH])c1 + hydrogen atom, [H]", "enthalpy_of_homolysis_kcal_per_mol": 100.4}
{"bond": "C-H", "radicals_formed": "CCc1cccc(C=CC[CH]N)c1 + hydrogen atom, [H]", "enthalpy_of_homolysis_kcal_per_mol": 91.6}
{"bond": "C-H", "radicals_formed": "C[CH]c1cccc(C=CCCN)c1 + hydrogen atom, [H]", "enthalpy_of_homolysis_kcal_per_mol": 88.2}
{"bond": "C-N", "radicals_formed": "[CH2]CC=Cc1cccc(CC)c1 + amino radical, [NH2]", "enthalpy_of_homolysis_kcal_per_mol": 86.5}
{"bond": "C-H", "radicals_formed": "CCc1cccc(C=C[CH]CN)c1 + hydrogen atom, [H]", "enthalpy_of_homolysis_kcal_per_mol": 82.4}
{"bond": "C-C", "radicals_formed": "methyl radical, [CH3] + [CH2]c1cccc(C=CCCN)c1", "enthalpy_of_homolysis_kcal_per_mol": 77.7}
{"bond": "C-C", "radicals_formed": "[CH2]C=Cc1cccc(CC)c1 + [CH2]N", "enthalpy_of_homolysis_kcal_per_mol": 63.8}

**CCc1cccc(C=CCCO)c1**

{"bond": "C-C", "radicals_formed": "CCc1c[c]ccc1 + [CH]=CCCO", "enthalpy_of_homolysis_kcal_per_mol": 116.8}
{"bond": "C-H", "radicals_formed": "CCc1[c]ccc(C=CCCO)c1 + hydrogen atom, [H]", "enthalpy_of_homolysis_kcal_per_mol": 112.9}
{"bond": "C-H", "radicals_formed": "CCc1c[c]cc(C=CCCO)c1 + hydrogen atom, [H]", "enthalpy_of_homolysis_kcal_per_mol": 112.4}
{"bond": "C-H", "radicals_formed": "CCc1cc[c]c(C=CCCO)c1 + hydrogen atom, [H]", "enthalpy_of_homolysis_kcal_per_mol": 112.2}
{"bond": "C-H", "radicals_formed": "CCc1[c]c(C=CCCO)ccc1 + hydrogen atom, [H]", "enthalpy_of_homolysis_kcal_per_mol": 111.9}
{"bond": "C-H", "radicals_formed": "CCc1cccc(C=[C]CCO)c1 + hydrogen atom, [H]", "enthalpy_of_homolysis_kcal_per_mol": 108.0}
{"bond": "O-H", "radicals_formed": "CCc1cccc(C=CCC[O])c1 + hydrogen atom, [H]", "enthalpy_of_homolysis_kcal_per_mol": 106.1}
{"bond": "C-H", "radicals_formed": "CCc1cccc([C]=CCCO)c1 + hydrogen atom, [H]", "enthalpy_of_homolysis_kcal_per_mol": 104.2}
{"bond": "C-C", "radicals_formed": "[CH]=Cc1cccc(CC)c1 + [CH2]CO", "enthalpy_of_homolysis_kcal_per_mol": 102.3}
{"bond": "C-C", "radicals_formed": "ethyl radical, [CH2]C + OCCC=Cc1c[c]ccc1", "enthalpy_of_homolysis_kcal_per_mol": 102.2}
{"bond": "C-H", "radicals_formed": "[CH2]Cc1cccc(C=CCCO)c1 + hydrogen atom, [H]", "enthalpy_of_homolysis_kcal_per_mol": 101.7}
{"bond": "C-O", "radicals_formed": "[CH2]CC=Cc1cccc(CC)c1 + hydroxyl radical, [OH]", "enthalpy_of_homolysis_kcal_per_mol": 95.6}
{"bond": "C-H", "radicals_formed": "CCc1cccc(C=CC[CH]O)c1 + hydrogen atom, [H]", "enthalpy_of_homolysis_kcal_per_mol": 94.8}
{"bond": "C-H", "radicals_formed": "C[CH]c1cccc(C=CCCO)c1 + hydrogen atom, [H]", "enthalpy_of_homolysis_kcal_per_mol": 87.4}
{"bond": "C-H", "radicals_formed": "CCc1cccc(C=C[CH]CO)c1 + hydrogen atom, [H]", "enthalpy_of_homolysis_kcal_per_mol": 82.3}
{"bond": "C-C", "radicals_formed": "methyl radical, [CH3] + [CH2]c1cccc(C=CCCO)c1", "enthalpy_of_homolysis_kcal_per_mol": 77.5}
{"bond": "C-C", "radicals_formed": "[CH2]C=Cc1cccc(CC)c1 + [CH2]O", "enthalpy_of_homolysis_kcal_per_mol": 68.6}

**CCc1cccc(C=CCN(C)C)c1**

{"bond": "C-C", "radicals_formed": "CCc1c[c]ccc1 + [CH]=CCN(C)C", "enthalpy_of_homolysis_kcal_per_mol": 116.9}
{"bond": "C-H", "radicals_formed": "CCc1[c]ccc(C=CCN(C)C)c1 + hydrogen atom, [H]", "enthalpy_of_homolysis_kcal_per_mol": 112.8}
{"bond": "C-H", "radicals_formed": "CCc1cc[c]c(C=CCN(C)C)c1 + hydrogen atom, [H]", "enthalpy_of_homolysis_kcal_per_mol": 112.4}
{"bond": "C-H", "radicals_formed": "CCc1c[c]cc(C=CCN(C)C)c1 + hydrogen atom, [H]", "enthalpy_of_homolysis_kcal_per_mol": 112.4}
{"bond": "C-H", "radicals_formed": "CCc1[c]c(C=CCN(C)C)ccc1 + hydrogen atom, [H]", "enthalpy_of_homolysis_kcal_per_mol": 112.0}
{"bond": "C-H", "radicals_formed": "CCc1cccc(C=[C]CN(C)C)c1 + hydrogen atom, [H]", "enthalpy_of_homolysis_kcal_per_mol": 109.2}
{"bond": "C-H", "radicals_formed": "CCc1cccc([C]=CCN(C)C)c1 + hydrogen atom, [H]", "enthalpy_of_homolysis_kcal_per_mol": 105.8}
{"bond": "C-C", "radicals_formed": "ethyl radical, [CH2]C + CN(C)CC=Cc1c[c]ccc1", "enthalpy_of_homolysis_kcal_per_mol": 102.1}
{"bond": "C-H", "radicals_formed": "[CH2]Cc1cccc(C=CCN(C)C)c1 + hydrogen atom, [H]", "enthalpy_of_homolysis_kcal_per_mol": 101.6}
{"bond": "C-C", "radicals_formed": "[CH]=Cc1cccc(CC)c1 + [CH2]N(C)C", "enthalpy_of_homolysis_kcal_per_mol": 93.2}
{"bond": "C-H", "radicals_formed": "[CH2]N(C)CC=Cc1cccc(CC)c1 + hydrogen atom, [H]", "enthalpy_of_homolysis_kcal_per_mol": 92.6}
{"bond": "C-H", "radicals_formed": "C[CH]c1cccc(C=CCN(C)C)c1 + hydrogen atom, [H]", "enthalpy_of_homolysis_kcal_per_mol": 87.4}
{"bond": "C-N", "radicals_formed": "CCc1cccc(C=CC[N]C)c1 + methyl radical, [CH3]", "enthalpy_of_homolysis_kcal_per_mol": 79.5}
{"bond": "C-C", "radicals_formed": "methyl radical, [CH3] + [CH2]c1cccc(C=CCN(C)C)c1", "enthalpy_of_homolysis_kcal_per_mol": 77.5}
{"bond": "C-H", "radicals_formed": "CCc1cccc(C=C[CH]N(C)C)c1 + hydrogen atom, [H]", "enthalpy_of_homolysis_kcal_per_mol": 74.5}
{"bond": "C-N", "radicals_formed": "[CH2]C=Cc1cccc(CC)c1 + C[N]C", "enthalpy_of_homolysis_kcal_per_mol": 60.8}

**CCc1cccc(C=CCN)c1**

{"bond": "C-C", "radicals_formed": "CCc1c[c]ccc1 + [CH]=CCN", "enthalpy_of_homolysis_kcal_per_mol": 116.6}
{"bond": "C-H", "radicals_formed": "CCc1cc[c]c(C=CCN)c1 + hydrogen atom, [H]", "enthalpy_of_homolysis_kcal_per_mol": 113.1}
{"bond": "C-H", "radicals_formed": "CCc1[c]ccc(C=CCN)c1 + hydrogen atom, [H]", "enthalpy_of_homolysis_kcal_per_mol": 112.8}
{"bond": "C-H", "radicals_formed": "CCc1c[c]cc(C=CCN)c1 + hydrogen atom, [H]", "enthalpy_of_homolysis_kcal_per_mol": 112.5}
{"bond": "C-H", "radicals_formed": "CCc1[c]c(C=CCN)ccc1 + hydrogen atom, [H]", "enthalpy_of_homolysis_kcal_per_mol": 112.0}
{"bond": "C-H", "radicals_formed": "CCc1cccc(C=[C]CN)c1 + hydrogen atom, [H]", "enthalpy_of_homolysis_kcal_per_mol": 107.9}
{"bond": "C-H", "radicals_formed": "CCc1cccc([C]=CCN)c1 + hydrogen atom, [H]", "enthalpy_of_homolysis_kcal_per_mol": 104.1}
{"bond": "C-C", "radicals_formed": "ethyl radical, [CH2]C + NCC=Cc1c[c]ccc1", "enthalpy_of_homolysis_kcal_per_mol": 102.2}
{"bond": "C-H", "radicals_formed": "[CH2]Cc1cccc(C=CCN)c1 + hydrogen atom, [H]", "enthalpy_of_homolysis_kcal_per_mol": 101.7}
{"bond": "N-H", "radicals_formed": "CCc1cccc(C=CC[NH])c1 + hydrogen atom, [H]", "enthalpy_of_homolysis_kcal_per_mol": 101.0}
{"bond": "C-C", "radicals_formed": "[CH]=Cc1cccc(CC)c1 + [CH2]N", "enthalpy_of_homolysis_kcal_per_mol": 93.6}
{"bond": "C-H", "radicals_formed": "C[CH]c1cccc(C=CCN)c1 + hydrogen atom, [H]", "enthalpy_of_homolysis_kcal_per_mol": 87.5}
{"bond": "C-C", "radicals_formed": "methyl radical, [CH3] + [CH2]c1cccc(C=CCN)c1", "enthalpy_of_homolysis_kcal_per_mol": 77.5}
{"bond": "C-H", "radicals_formed": "CCc1cccc(C=C[CH]N)c1 + hydrogen atom, [H]", "enthalpy_of_homolysis_kcal_per_mol": 73.4}
{"bond": "C-N", "radicals_formed": "[CH2]C=Cc1cccc(CC)c1 + amino radical, [NH2]", "enthalpy_of_homolysis_kcal_per_mol": 66.4}

**CCc1cccc(C=CCS(C)(=O)=O)c1**

{"bond": "C-C", "radicals_formed": "CCc1c[c]ccc1 + [CH]=CCS(C)(=O)=O", "enthalpy_of_homolysis_kcal_per_mol": 117.5}
{"bond": "C-H", "radicals_formed": "CCc1cc[c]c(C=CCS(C)(=O)=O)c1 + hydrogen atom, [H]", "enthalpy_of_homolysis_kcal_per_mol": 113.2}
{"bond": "C-H", "radicals_formed": "CCc1[c]ccc(C=CCS(C)(=O)=O)c1 + hydrogen atom, [H]", "enthalpy_of_homolysis_kcal_per_mol": 112.9}
{"bond": "C-H", "radicals_formed": "CCc1c[c]cc(C=CCS(C)(=O)=O)c1 + hydrogen atom, [H]", "enthalpy_of_homolysis_kcal_per_mol": 112.7}
{"bond": "C-H", "radicals_formed": "CCc1[c]c(C=CCS(C)(=O)=O)ccc1 + hydrogen atom, [H]", "enthalpy_of_homolysis_kcal_per_mol": 112.2}
{"bond": "C-H", "radicals_formed": "CCc1cccc(C=[C]CS(C)(=O)=O)c1 + hydrogen atom, [H]", "enthalpy_of_homolysis_kcal_per_mol": 110.5}
{"bond": "C-C", "radicals_formed": "[CH]=Cc1cccc(CC)c1 + [CH2]S(C)(=O)=O", "enthalpy_of_homolysis_kcal_per_mol": 105.4}
{"bond": "C-H", "radicals_formed": "[CH2]S(=O)(=O)CC=Cc1cccc(CC)c1 + hydrogen atom, [H]", "enthalpy_of_homolysis_kcal_per_mol": 104.6}
{"bond": "C-H", "radicals_formed": "CCc1cccc([C]=CCS(C)(=O)=O)c1 + hydrogen atom, [H]", "enthalpy_of_homolysis_kcal_per_mol": 104.4}
{"bond": "C-C", "radicals_formed": "ethyl radical, [CH2]C + CS(=O)(=O)CC=Cc1c[c]ccc1", "enthalpy_of_homolysis_kcal_per_mol": 102.6}
{"bond": "C-H", "radicals_formed": "[CH2]Cc1cccc(C=CCS(C)(=O)=O)c1 + hydrogen atom, [H]", "enthalpy_of_homolysis_kcal_per_mol": 102.3}
{"bond": "C-H", "radicals_formed": "C[CH]c1cccc(C=CCS(C)(=O)=O)c1 + hydrogen atom, [H]", "enthalpy_of_homolysis_kcal_per_mol": 87.4}
{"bond": "C-H", "radicals_formed": "CCc1cccc(C=C[CH]S(C)(=O)=O)c1 + hydrogen atom, [H]", "enthalpy_of_homolysis_kcal_per_mol": 82.9}
{"bond": "C-C", "radicals_formed": "methyl radical, [CH3] + [CH2]c1cccc(C=CCS(C)(=O)=O)c1", "enthalpy_of_homolysis_kcal_per_mol": 77.7}
{"bond": "C-S", "radicals_formed": "CCc1cccc(C=CC[S](=O)=O)c1 + methyl radical, [CH3]", "enthalpy_of_homolysis_kcal_per_mol": 72.2}
{"bond": "C-S", "radicals_formed": "[CH2]C=Cc1cccc(CC)c1 + C[S](=O)=O", "enthalpy_of_homolysis_kcal_per_mol": 54.3}

**CCc1cccc(C=CCS)c1**

{"bond": "C-C", "radicals_formed": "CCc1c[c]ccc1 + [CH]=CCS", "enthalpy_of_homolysis_kcal_per_mol": 117.0}
{"bond": "C-H", "radicals_formed": "CCc1[c]ccc(C=CCS)c1 + hydrogen atom, [H]", "enthalpy_of_homolysis_kcal_per_mol": 112.8}
{"bond": "C-H", "radicals_formed": "CCc1c[c]cc(C=CCS)c1 + hydrogen atom, [H]", "enthalpy_of_homolysis_kcal_per_mol": 112.5}
{"bond": "C-H", "radicals_formed": "CCc1cc[c]c(C=CCS)c1 + hydrogen atom, [H]", "enthalpy_of_homolysis_kcal_per_mol": 112.4}
{"bond": "C-H", "radicals_formed": "CCc1[c]c(C=CCS)ccc1 + hydrogen atom, [H]", "enthalpy_of_homolysis_kcal_per_mol": 111.9}
{"bond": "C-H", "radicals_formed": "CCc1cccc(C=[C]CS)c1 + hydrogen atom, [H]", "enthalpy_of_homolysis_kcal_per_mol": 109.7}
{"bond": "C-H", "radicals_formed": "CCc1cccc([C]=CCS)c1 + hydrogen atom, [H]", "enthalpy_of_homolysis_kcal_per_mol": 104.3}
{"bond": "C-C", "radicals_formed": "ethyl radical, [CH2]C + SCC=Cc1c[c]ccc1", "enthalpy_of_homolysis_kcal_per_mol": 102.2}
{"bond": "C-H", "radicals_formed": "[CH2]Cc1cccc(C=CCS)c1 + hydrogen atom, [H]", "enthalpy_of_homolysis_kcal_per_mol": 101.7}
{"bond": "C-C", "radicals_formed": "[CH]=Cc1cccc(CC)c1 + [CH2]S", "enthalpy_of_homolysis_kcal_per_mol": 95.3}
{"bond": "S-H", "radicals_formed": "CCc1cccc(C=CC[S])c1 + hydrogen atom, [H]", "enthalpy_of_homolysis_kcal_per_mol": 87.7}
{"bond": "C-H", "radicals_formed": "C[CH]c1cccc(C=CCS)c1 + hydrogen atom, [H]", "enthalpy_of_homolysis_kcal_per_mol": 87.3}
{"bond": "C-H", "radicals_formed": "CCc1cccc(C=C[CH]S)c1 + hydrogen atom, [H]", "enthalpy_of_homolysis_kcal_per_mol": 79.1}
{"bond": "C-C", "radicals_formed": "methyl radical, [CH3] + [CH2]c1cccc(C=CCS)c1", "enthalpy_of_homolysis_kcal_per_mol": 77.7}
{"bond": "C-S", "radicals_formed": "[CH2]C=Cc1cccc(CC)c1 + sulfanyl radical, [SH]", "enthalpy_of_homolysis_kcal_per_mol": 56.1}